**Bonds broken and formed, calculated (isolated molecules, 298.15 K, bond dissociation enthalpies in kJ/mol, ±3 kJ/mol)**

COC(=O)c1cccc(CCc2ccccc2)c1 + chloromethane (CCl) -> CCc1cccc(C(=O)OC)c1 + chloromethylbenzene (ClCc1ccccc1)
Broken: C-C in COC(=O)c1cccc(CCc2ccccc2)c1 280, C-Cl in chloromethane (CCl) 350
Formed: C-C in CCc1cccc(C(=O)OC)c1 326, C-Cl in chloromethylbenzene (ClCc1ccccc1) 300
ΔH = 630 - 626 = 4 kJ/mol